## Vibrations of O=C1OC[C@@H](c2ccc(C(F)(F)F)cc2)[C@H]1Cl, C11H8ClF3O2 (calculated, isolated molecules, harmonic)

Vibrational wavenumbers, cm⁻¹: 2, 10, 40, 78, 99, 129, 186, 200, 217, 234, 245, 352, 375, 403, 420, 432, 497, 520, 584, 586, 614, 643, 668, 685, 696, 751, 779, 798, 841, 852, 869, 905, 966, 974, 990, 1038, 1049, 1075, 1094, 1109, 1142, 1180, 1192, 1210, 1213, 1229, 1235, 1245, 1283, 1313, 1337, 1349, 1354, 1361, 1414, 1447, 1528, 1565, 1630, 1673, 1864, 3019, 3071, 3147, 3160, 3182, 3194, 3213, 3215
Zero-point energy: 460 kJ/mol
Entropy at 298.15 K (vibrations below 60 cm^-1 counted as 60): 507.4 J/(mol K)
Rotational constants (GHz): 1.243, 0.177, 0.170